**Calculated reaction enthalpies from bond strengths (isolated molecules, 298.15 K, bond dissociation enthalpies in kcal/mol, from a machine-learned potential, ±0.5 kcal/mol)**

C#CCCC=NC + hydrogen peroxide (OO) → water (O) + C#CC(O)CC=NC: ΔH -63.7 kcal/mol
  broken: H-C in C#CCCC=NC 89.7, O-O in hydrogen peroxide (OO) 50.1
  formed: H-O in water (O) 118.6, C-O in C#CC(O)CC=NC 84.9

COCC[SiH2]CF + hydrogen chloride (Cl) → FC[SiH2]CCl + dimethyl ether (COC): ΔH 11.4 kcal/mol
  broken: C-C in COCC[SiH2]CF 85.1, Cl-H in hydrogen chloride (Cl) 103.0
  formed: C-Cl in FC[SiH2]CCl 80.6, C-H in dimethyl ether (COC) 96.1

NCC(=O)C=CCCl + ammonia (N) → NC=CC(=O)CN + chloromethane (CCl): ΔH -4.5 kcal/mol
  broken: C-C in NCC(=O)C=CCCl 98.8, N-H in ammonia (N) 107.2
  formed: C-N in NC=CC(=O)CN 111.4, C-H in chloromethane (CCl) 99.1

C#CC(N)C(=O)NCO + water (O) → NC(O)C(=O)NCO + acetylene (C#C): ΔH 4.6 kcal/mol
  broken: C-C in C#CC(N)C(=O)NCO 107.6, O-H in water (O) 118.6
  formed: C-O in NC(O)C(=O)NCO 88.4, C-H in acetylene (C#C) 133.2